# Conformers of OC[C@@H](COC(F)(F)F)C(F)(F)F (calculated, isolated molecules, atoms numbered as in the SMILES, hydrogens last, from a machine-learned potential, ±0.4 kJ/mol)

conformer	shape	ΔE (kJ/mol)
1	H14-O1-C2-C3 -72°; O1-C2-C3-C4 -53°; C2-C3-C4-O5 -68°; C3-C4-O5-C6 171°; C4-O5-C6-F7 58°	0.0
2	H14-O1-C2-C3 -172°; O1-C2-C3-C4 62°; C2-C3-C4-O5 58°; C3-C4-O5-C6 -177°; C4-O5-C6-F7 59°	1.4
3	H14-O1-C2-C3 175°; O1-C2-C3-C4 -56°; C2-C3-C4-O5 -64°; C3-C4-O5-C6 178°; C4-O5-C6-F7 62°	3.0
4	H14-O1-C2-C3 178°; O1-C2-C3-C4 -56°; C2-C3-C4-O5 -60°; C3-C4-O5-C6 -101°; C4-O5-C6-F7 -63°	5.5
5	H14-O1-C2-C3 180°; O1-C2-C3-C4 66°; C2-C3-C4-O5 -160°; C3-C4-O5-C6 176°; C4-O5-C6-F7 -61°	5.5